# Bond lengths and angles (computed, isolated molecules, atoms numbered as in the SMILES, hydrogens last)

## CCC(=O)/C=C(/O)C(F)F

{"bond": "C1-C2", "length_angstrom": 1.516}
{"bond": "C2-C3", "length_angstrom": 1.512}
{"bond": "C3=O4", "length_angstrom": 1.219}
{"bond": "C3-C5", "length_angstrom": 1.473}
{"bond": "C5=C6", "length_angstrom": 1.341}
{"bond": "C6-O7", "length_angstrom": 1.345}
{"bond": "C6-C8", "length_angstrom": 1.510}
{"bond": "C8-F9", "length_angstrom": 1.353}
{"bond": "C8-F10", "length_angstrom": 1.370}

{"angle": "C1-C2-C3", "value_degrees": 113.3}
{"angle": "C2-C3-O4", "value_degrees": 121.6}
{"angle": "C2-C3-C5", "value_degrees": 115.0}
{"angle": "O4-C3-C5", "value_degrees": 123.4}
{"angle": "C3-C5-C6", "value_degrees": 124.6}
{"angle": "C5-C6-O7", "value_degrees": 120.1}
{"angle": "C5-C6-C8", "value_degrees": 124.6}
{"angle": "O7-C6-C8", "value_degrees": 115.2}
{"angle": "C6-C8-F9", "value_degrees": 109.6}
{"angle": "C6-C8-F10", "value_degrees": 107.7}
{"angle": "F9-C8-F10", "value_degrees": 106.3}

## N#C[C@H](Cc1ccc(Cl)cc1)OC(F)(F)F

{"bond": "N1#C2", "length_angstrom": 1.155}
{"bond": "C2-C3", "length_angstrom": 1.473}
{"bond": "C3-C4", "length_angstrom": 1.527}
{"bond": "C4-C5", "length_angstrom": 1.503}
{"bond": "C5:C6", "length_angstrom": 1.394}
{"bond": "C6:C7", "length_angstrom": 1.389}
{"bond": "C7:C8", "length_angstrom": 1.388}
{"bond": "C8-Cl9", "length_angstrom": 1.729}
{"bond": "C8:C10", "length_angstrom": 1.388}
{"bond": "C10:C11", "length_angstrom": 1.389}
{"bond": "C3-O12", "length_angstrom": 1.431}
{"bond": "O12-C13", "length_angstrom": 1.349}
{"bond": "C13-F14", "length_angstrom": 1.333}
{"bond": "C13-F15", "length_angstrom": 1.316}
{"bond": "C13-F16", "length_angstrom": 1.335}
{"bond": "C11:C5", "length_angstrom": 1.394}

{"angle": "N1-C2-C3", "value_degrees": 177.4}
{"angle": "C2-C3-C4", "value_degrees": 110.9}
{"angle": "C2-C3-O12", "value_degrees": 109.8}
{"angle": "C4-C3-O12", "value_degrees": 107.4}
{"angle": "C3-C4-C5", "value_degrees": 111.4}
{"angle": "C4-C5-C6", "value_degrees": 120.3}
{"angle": "C4-C5-C11", "value_degrees": 120.9}
{"angle": "C6-C5-C11", "value_degrees": 118.8}
{"angle": "C5-C6-C7", "value_degrees": 121.0}
{"angle": "C6-C7-C8", "value_degrees": 119.0}
{"angle": "C7-C8-Cl9", "value_degrees": 119.4}
{"angle": "C7-C8-C10", "value_degrees": 121.1}
{"angle": "Cl9-C8-C10", "value_degrees": 119.5}
{"angle": "C8-C10-C11", "value_degrees": 119.2}